Geometry and vibrations (computed, gas phase, Å, at the energy minimum)

C(=CCc1ccco1)=Cc1ccccc1, C14H12O

Frequencies (harmonic, cm-1): 20, 33, 37, 70, 93, 156, 184, 289, 302, 324, 352, 410, 449, 502, 544, 610, 626, 637, 651, 694, 709, 746, 763, 804, 819, 827, 859, 876, 888, 900, 909, 934, 953, 990, 1005, 1014, 1019, 1032, 1049, 1100, 1105, 1127, 1172, 1174, 1195, 1200, 1221, 1243, 1276, 1294, 1317, 1345, 1362, 1422, 1445, 1473, 1495, 1534, 1551, 1630, 1642, 1650, 2015, 3053, 3103, 3142, 3147, 3173, 3176, 3187, 3196, 3207, 3257, 3268, 3292
Zero-point energy: 569.8 kJ/mol
Entropy at 298.15 K (vibrations below 60 cm^-1 counted as 60): 476.8 J/(mol K)
Rotational constants (GHz): 1.298, 0.295, 0.244

27
C(=CCc1ccco1)=Cc1ccccc1 C14H12O
O 0.184 -1.602 -1.684
H 1.174 2.063 4.979
H 0.813 0.916 -2.446
H 0.640 -1.660 2.933
C -0.448 -3.080 -3.233
H 0.348 -3.612 -1.217
C -0.266 2.247 0.593
C -0.638 -1.756 -3.750
H 1.259 -0.411 4.980
H -1.017 -1.477 -4.717
C -1.133 1.078 -1.584
H -0.491 0.995 -3.631
C -0.201 0.581 -2.664
C 0.902 1.510 4.091
C 0.203 0.099 1.797
H -0.057 -0.446 0.899
H -0.189 3.327 0.639
H -2.191 0.872 -1.711
C 0.050 -2.923 -1.985
C 0.949 0.122 4.092
C 0.599 -0.580 2.940
H -0.654 -4.013 -3.725
C -0.718 1.688 -0.506
C 0.504 2.193 2.946
C -0.238 -0.901 -2.775
C 0.148 1.497 1.790
H 0.468 3.274 2.947

NC/N=C/C=C\c1ccccc1, C10H12N2

Frequencies (harmonic, cm-1): 36, 38, 89, 107, 177, 195, 220, 283, 326, 401, 417, 467, 493, 521, 570, 626, 689, 712, 756, 793, 831, 862, 886, 926, 941, 987, 995, 1005, 1010, 1018, 1047, 1050, 1097, 1111, 1146, 1174, 1200, 1210, 1235, 1259, 1326, 1356, 1360, 1391, 1398, 1443, 1481, 1502, 1531, 1621, 1645, 1657, 1673, 1690, 3001, 3039, 3087, 3153, 3177, 3183, 3187, 3192, 3200, 3210, 3504, 3587
Zero-point energy: 529.4 kJ/mol
Entropy at 298.15 K (vibrations below 60 cm^-1 counted as 60): 441.4 J/(mol K)
Rotational constants (GHz): 2.005, 0.412, 0.361

24
NC/N=C/C=C\c1ccccc1 C10H12N2
H 0.334 -2.725 1.597
C -0.457 -2.629 2.350
H 2.568 3.251 -2.334
H 0.994 -0.633 -3.210
C 0.963 2.583 -1.083
H 2.607 1.181 -3.693
N -1.119 -1.333 2.262
H -0.633 -0.387 -1.376
N -1.368 -3.741 2.203
C -1.230 0.817 1.258
H -1.827 -3.690 1.303
C 0.071 1.551 -0.775
C -0.877 1.730 0.336
C 0.089 0.396 -1.563
H -1.317 2.717 0.416
C -0.656 -0.514 1.399
C 1.877 2.448 -2.119
H -1.966 1.079 2.007
C 1.900 1.285 -2.882
H 0.944 3.491 -0.494
H -2.098 -3.672 2.900
C 0.998 0.264 -2.606
H 0.002 -2.694 3.336
H 0.201 -0.774 0.770

NC/N=C\C=C\c1ccccc1, C10H12N2

Frequencies (harmonic, cm-1): 22, 48, 68, 96, 130, 188, 257, 281, 293, 360, 407, 448, 466, 536, 609, 627, 679, 699, 759, 842, 854, 855, 877, 906, 932, 961, 986, 988, 1002, 1011, 1017, 1050, 1101, 1143, 1169, 1176, 1201, 1219, 1236, 1287, 1331, 1340, 1362, 1388, 1406, 1412, 1484, 1489, 1532, 1624, 1646, 1658, 1677, 1680, 3020, 3069, 3094, 3136, 3176, 3183, 3191, 3196, 3202, 3211, 3505, 3585
Zero-point energy: 528.6 kJ/mol
Entropy at 298.15 K (vibrations below 60 cm^-1 counted as 60): 448.0 J/(mol K)
Rotational constants (GHz): 3.053, 0.325, 0.295

24
NC/N=C\C=C\c1ccccc1 C10H12N2
C -0.442 1.956 -0.364
C -1.134 1.116 0.517
C -2.249 1.628 1.188
C 0.510 -2.343 0.539
C -2.667 2.938 0.986
H -0.311 3.900 -1.247
H -1.352 -0.801 1.492
H -2.293 4.779 -0.052
H 0.426 1.589 -0.894
H 0.897 -0.477 -0.553
C 0.262 -0.950 0.185
H 1.772 -2.308 -1.820
H 2.854 -1.732 -0.550
C -0.746 -0.272 0.762
C -0.857 3.264 -0.565
N 1.408 -3.126 0.077
H -0.162 -2.759 1.288
H -3.533 3.314 1.512
C 2.332 -2.612 -0.933
C -1.972 3.760 0.108
N 3.326 -3.577 -1.340
H -2.791 0.988 1.871
H 2.861 -4.410 -1.675
H 3.861 -3.865 -0.531

SC=C=CCl, C3H3ClS

Frequencies (harmonic, cm-1): 88, 159, 235, 294, 450, 511, 714, 733, 772, 860, 970, 1127, 1257, 1360, 2008, 2710, 3174, 3208
Zero-point energy: 123.4 kJ/mol
Entropy at 298.15 K (vibrations below 60 cm^-1 counted as 60): 333.1 J/(mol K)
Rotational constants (GHz): 12.689, 1.069, 1.029

8
SC=C=CCl C3H3ClS
C 0.410 0.019 1.466
S -1.182 -0.107 -2.102
C 0.349 -0.121 0.172
C 0.272 -0.260 -1.125
H 0.283 -0.791 2.167
Cl 0.719 1.552 2.225
H 1.152 -0.492 -1.711
H -2.003 0.200 -1.092

O=C(Oc1nnon1)[C@H]1CC[C@H]2SCS[C@]23CCO[C@H]13, C11H13N3O4S2

Frequencies (harmonic, cm-1): 27, 32, 52, 78, 85, 102, 118, 148, 156, 172, 215, 247, 272, 301, 332, 357, 371, 394, 422, 440, 469, 475, 548, 597, 651, 672, 692, 693, 702, 716, 726, 759, 770, 794, 834, 838, 877, 886, 896, 936, 946, 948, 957, 988, 1010, 1034, 1050, 1068, 1089, 1102, 1106, 1115, 1117, 1135, 1147, 1192, 1197, 1214, 1227, 1239, 1242, 1286, 1313, 1316, 1320, 1338, 1347, 1368, 1377, 1391, 1396, 1421, 1477, 1480, 1486, 1496, 1500, 1540, 1607, 1848, 3020, 3047, 3048, 3049, 3063, 3064, 3073, 3074, 3093, 3109, 3118, 3132, 3140
Zero-point energy: 653.8 kJ/mol
Entropy at 298.15 K (vibrations below 60 cm^-1 counted as 60): 558.4 J/(mol K)
Rotational constants (GHz): 0.545, 0.202, 0.186

33
O=C(Oc1nnon1)[C@H]1CC[C@H]2SCS[C@]23CCO[C@H]13 C11H13N3O4S2
H 2.554 -2.940 -1.284
H -2.841 -0.307 1.494
C -2.532 -1.249 1.047
H 2.499 -2.912 0.484
S -1.440 -2.168 2.145
C 0.081 1.907 -0.381
C 0.037 -1.287 1.588
H 0.186 -3.519 0.142
N -1.822 4.580 -2.879
H -0.813 0.663 1.929
O 2.290 -1.081 -0.413
C 1.189 0.977 0.040
H 0.200 0.071 3.231
O -2.673 3.509 -3.173
O -0.598 2.599 0.309
H 0.888 -1.870 1.950
N -0.797 4.119 -2.324
C 1.054 -0.407 -0.588
S -1.657 -0.921 -0.514
C 0.020 -1.343 0.052
C 0.538 -2.687 -0.465
N -2.093 2.361 -2.755
H 2.103 1.407 -0.379
C -0.967 2.757 -2.250
H 0.829 -0.309 -1.655
O -0.030 1.926 -1.771
H 2.225 0.394 1.805
C 0.112 0.129 2.147
C 2.056 -2.498 -0.422
H 1.327 1.901 1.977
H 0.191 -2.835 -1.487
C 1.290 0.896 1.558
H -3.405 -1.863 0.843